Computed proton affinity by substituent (isolated molecules, 298.15 K, ±0.6 kcal/mol):

substituent,molecule,product,proton affinity (kcal/mol)
cyano,N#CCOC(=O)c1cccc(C#N)c1,N#CCOC(=[OH+])c1cccc(C#N)c1,184.2
nitro,N#Cc1cccc(C(=O)OC[N+](=O)[O-])c1,N#Cc1cccc(C(=[OH+])OC[N+](=O)[O-])c1,185.6
trifluoromethyl,N#Cc1cccc(C(=O)OCC(F)(F)F)c1,N#Cc1cccc(C(=[OH+])OCC(F)(F)F)c1,186.1
fluoro,N#Cc1cccc(C(=O)OCF)c1,N#Cc1cccc(C(=[OH+])OCF)c1,187.2
chloro,N#Cc1cccc(C(=O)OCCl)c1,N#Cc1cccc(C(=[OH+])OCCl)c1,189.0
bromo,N#Cc1cccc(C(=O)OCBr)c1,N#Cc1cccc(C(=[OH+])OCBr)c1,189.3
hydroxy,N#Cc1cccc(C(=O)OCO)c1,N#Cc1cccc(C(=[OH+])OCO)c1,191.6
H,COC(=O)c1cccc(C#N)c1,COC(=[OH+])c1cccc(C#N)c1,193.2
mercapto,N#Cc1cccc(C(=O)OCS)c1,N#Cc1cccc(C(=[OH+])OCS)c1,193.4
ethynyl,C#CCOC(=O)c1cccc(C#N)c1,C#CCOC(=[OH+])c1cccc(C#N)c1,194.7
acetoxy,CC(=O)OCOC(=O)c1cccc(C#N)c1,CC(=O)OCOC(=[OH+])c1cccc(C#N)c1,195.2
formyl,N#Cc1cccc(C(=O)OCC=O)c1,N#Cc1cccc(C(=[OH+])OCC=O)c1,195.3
methyl,CCOC(=O)c1cccc(C#N)c1,CCOC(=[OH+])c1cccc(C#N)c1,195.8
vinyl,C=CCOC(=O)c1cccc(C#N)c1,C=CCOC(=[OH+])c1cccc(C#N)c1,195.9
methylsulfonyl,CS(=O)(=O)COC(=O)c1cccc(C#N)c1,CS(=O)(=O)COC(=[OH+])c1cccc(C#N)c1,196.2
ethyl,CCCOC(=O)c1cccc(C#N)c1,CCCOC(=[OH+])c1cccc(C#N)c1,196.6
isopropyl,CC(C)COC(=O)c1cccc(C#N)c1,CC(C)COC(=[OH+])c1cccc(C#N)c1,197.2
carboxy,N#Cc1cccc(C(=O)OCC(=O)O)c1,N#Cc1cccc(C(=[OH+])OCC(=O)O)c1,197.4
cyclopropyl,N#Cc1cccc(C(=O)OCC2CC2)c1,N#Cc1cccc(C(=[OH+])OCC2CC2)c1,197.5
tert-butyl,CC(C)(C)COC(=O)c1cccc(C#N)c1,CC(C)(C)COC(=[OH+])c1cccc(C#N)c1,197.6
phenyl,N#Cc1cccc(C(=O)OCc2ccccc2)c1,N#Cc1cccc(C(=[OH+])OCc2ccccc2)c1,197.9
methylthio,CSCOC(=O)c1cccc(C#N)c1,CSCOC(=[OH+])c1cccc(C#N)c1,199.2
aminomethyl,N#Cc1cccc(C(=O)OCCN)c1,N#Cc1cccc(C(=[OH+])OCCN)c1,199.9
methoxy,COCOC(=O)c1cccc(C#N)c1,COCOC(=[OH+])c1cccc(C#N)c1,200.5
acetyl,CC(=O)COC(=O)c1cccc(C#N)c1,CC(=O)COC(=[OH+])c1cccc(C#N)c1,201.3
methoxycarbonyl,COC(=O)COC(=O)c1cccc(C#N)c1,COC(=O)COC(=[OH+])c1cccc(C#N)c1,202.3
amino,N#Cc1cccc(C(=O)OCN)c1,N#Cc1cccc(C(=[OH+])OCN)c1,203.2
hydroxymethyl,N#Cc1cccc(C(=O)OCCO)c1,N#Cc1cccc(C(=[OH+])OCCO)c1,205.9